**Electron affinities of radicals (calculated, isolated molecules, 298.15 K, ±2 kJ/mol)**

radical                  anion                     electron affinity (kJ/mol)
[CH2]C(=O)CCC([SiH3])CO  [CH2-]C(=O)CCC([SiH3])CO  238
CC(=O)[CH]CC([SiH3])CO   CC(=O)[CH-]CC([SiH3])CO   231